**Conformers, computed (gas phase, atoms numbered as in the SMILES, hydrogens last, machine-learned potential, ±0.4 kJ/mol)**

**COc1cccc2snc(Br)c12**

| conformer | shape | ΔE (kJ/mol) |
| --- | --- | --- |
| 1 | C1-O2-C3-C4 0° | 0.00 |
| 2 | C1-O2-C3-C4 -86° | 12.47 |

**CC(C)(OC(=O)C(=O)c1cnnnc1Cl)[C@H](N)Cl**

| conformer | shape | ΔE (kJ/mol) |
| --- | --- | --- |
| 1 | C1-C2-O4-C5 59°; C2-O4-C5-O6 1°; O4-C5-C7-O8 -44°; C5-C7-C9-C10 135°; C1-C2-C16-N17 176° | 0.00 |
| 2 | C1-C2-O4-C5 -66°; C2-O4-C5-O6 -1°; O4-C5-C7-O8 43°; C5-C7-C9-C10 -135°; C1-C2-C16-N17 -70° | 1.40 |
| 3 | C1-C2-O4-C5 -66°; C2-O4-C5-O6 2°; O4-C5-C7-O8 144°; C5-C7-C9-C10 133°; C1-C2-C16-N17 -69° | 1.81 |
| 4 | C1-C2-O4-C5 66°; C2-O4-C5-O6 0°; O4-C5-C7-O8 50°; C5-C7-C9-C10 -137°; C1-C2-C16-N17 -62° | 5.37 |
| 5 | C1-C2-O4-C5 56°; C2-O4-C5-O6 0°; O4-C5-C7-O8 -47°; C5-C7-C9-C10 137°; C1-C2-C16-N17 51° | 7.82 |